Bond strengths of N=C(Cc1ccc(N)cc1)B(O)O (calculated, gas phase, 298.15 K, ±0.02 eV)

{"bond": "C-C", "radicals_formed": "N=[C]B(O)O + [CH2]c1ccc(N)cc1", "bond_dissociation_enthalpy_ev": 3.209}
{"bond": "C-H", "radicals_formed": "N=C([CH]c1ccc(N)cc1)B(O)O + [H] (hydrogen atom)", "bond_dissociation_enthalpy_ev": 3.612}
{"bond": "N-H", "radicals_formed": "[N]=C(Cc1ccc(N)cc1)B(O)O + [H] (hydrogen atom)", "bond_dissociation_enthalpy_ev": 3.880}
{"bond": "N-H", "radicals_formed": "[NH]c1ccc(CC(=N)B(O)O)cc1 + [H] (hydrogen atom)", "bond_dissociation_enthalpy_ev": 3.942}
{"bond": "C-C", "radicals_formed": "[CH2]C(=N)B(O)O + Nc1cc[c]cc1", "bond_dissociation_enthalpy_ev": 4.081}
{"bond": "C-B", "radicals_formed": "N=[C]Cc1ccc(N)cc1 + O[B]O", "bond_dissociation_enthalpy_ev": 4.485}
{"bond": "C-N", "radicals_formed": "N=C(Cc1cc[c]cc1)B(O)O + [NH2] (amino radical)", "bond_dissociation_enthalpy_ev": 4.525}
{"bond": "C-H", "radicals_formed": "N=C(Cc1[c]cc(N)cc1)B(O)O + [H] (hydrogen atom)", "bond_dissociation_enthalpy_ev": 4.882}
{"bond": "O-H", "radicals_formed": "N=C(Cc1ccc(N)cc1)B([O])O + [H] (hydrogen atom)", "bond_dissociation_enthalpy_ev": 4.896}
{"bond": "C-H", "radicals_formed": "N=C(Cc1c[c]c(N)cc1)B(O)O + [H] (hydrogen atom)", "bond_dissociation_enthalpy_ev": 4.909}
{"bond": "B-O", "radicals_formed": "N=C([B]O)Cc1ccc(N)cc1 + [OH] (hydroxyl radical)", "bond_dissociation_enthalpy_ev": 6.602}